**Bonds broken and formed (calculated, isolated molecules, 298.15 K, bond dissociation enthalpies in kcal/mol, from a machine-learned potential, ±0.5 kcal/mol)**

C=CCCC(N)(N)C#N + ammonia (N) -> N#CC(N)(N)CCN + ethylene (C=C); broken C-C in C=CCCC(N)(N)C#N 99.9, N-H in ammonia (N) 107.2; formed C-N in N#CC(N)(N)CCN 86.7, C-H in ethylene (C=C) 110.5; ΔH 207.1 - 197.2 = 9.9 kcal/mol

C=CCC(=O)OC=C + hydrogen bromide (Br) -> C=CBr + C=CCC(=O)O; broken C-O in C=CCC(=O)OC=C 100.8, Br-H in hydrogen bromide (Br) 87.2; formed C-Br in C=CBr 79.8, O-H in C=CCC(=O)O 109.8; ΔH 188.0 - 189.6 = -1.6 kcal/mol